Bonds broken and formed (computed, isolated molecules, 298.15 K, bond dissociation enthalpies in kcal/mol, from a machine-learned potential, ±0.5 kcal/mol)

CC(C)(C)C(N)C(=O)O + bromine, BrBr → bromomethane, CBr + CC(C)(Br)C(N)C(=O)O: ΔH -7.6 kcal/mol
  broken: C-C in CC(C)(C)C(N)C(=O)O 87.5, Br-Br in bromine, BrBr 46.0
  formed: C-Br in bromomethane, CBr 70.2, C-Br in CC(C)(Br)C(N)C(=O)O 70.9